# Electron affinities of radicals, computed (isolated molecules, 298.15 K, from a machine-learned potential, ±0.6 kcal/mol)

radical: anion; electron affinity (kcal/mol)
CC#Cc1cccc(C=CC[NH])c1: CC#Cc1cccc(C=CC[NH-])c1; 27.7
[CH2]C(=O)Nc1cccc(C=C)c1: C=Cc1cccc(NC([CH2-])=O)c1; 45.8
[CH2]C(=O)c1cccc(C=CC#CC)c1: [CH2-]C(=O)c1cccc(C=CC#CC)c1; 50.2
CC#CC=Cc1cccc([CH]C(C)=O)c1: CC#CC=Cc1cccc([CH-]C(C)=O)c1; 51.2
[CH2]C(=O)Cc1cccc(C=CC#CC)c1: [CH2-]C(=O)Cc1cccc(C=CC#CC)c1; 52.2
C=Cc1cccc([N]C(C)=O)c1: C=Cc1cccc([N-]C(C)=O)c1; 63.1